**Geometry and vibrations (calculated, isolated molecules, Å, at the energy minimum)**

CC(C)[C@H]1SC[C@H]([Si](C)(C)CCN)C[C@@H]1Cl, C12H26ClNSSi:

42
C12H26ClNSSi
H -2.980 -0.604 -1.945
H -3.707 0.946 -2.294
C -3.746 0.398 -0.216
H 1.613 0.855 -1.151
C 1.095 1.066 -0.210
C 1.957 0.528 0.926
H 1.516 0.774 1.890
H -1.947 3.266 -0.270
C 3.467 -3.009 1.645
H 1.045 2.151 -0.111
Cl 3.526 1.429 0.872
H -5.643 0.153 -0.933
H -0.439 -0.086 -3.479
C -0.314 0.468 -0.242
H -2.224 3.535 -1.990
H 0.240 -1.339 -1.306
C 2.803 -1.249 3.310
H -3.855 1.425 0.156
S 0.620 -1.836 1.002
H -5.477 -0.331 0.607
H 3.741 -3.211 0.609
N -5.018 -0.321 -0.294
C -1.547 3.076 -1.267
H -3.119 -0.132 0.504
H 3.560 -1.643 3.987
H -1.245 -1.498 -0.371
C -0.590 0.975 -3.274
C 3.212 -1.523 1.867
H 0.377 1.474 -3.349
H 2.707 -0.182 3.509
H 4.283 -3.347 2.284
H -0.806 0.699 0.711
H 4.147 -0.993 1.677
C -0.251 -1.049 -0.373
H -1.229 1.374 -4.064
C -3.064 0.422 -1.577
H 2.604 -1.189 -0.163
H -0.587 3.589 -1.345
C 2.216 -0.971 0.837
H 1.854 -1.729 3.552
Si -1.378 1.244 -1.601
H 2.586 -3.605 1.879

Vibrational wavenumbers, cm⁻¹: 23, 34, 49, 61, 83, 94, 99, 109, 137, 156, 157, 165, 183, 195, 203, 216, 226, 231, 250, 254, 265, 289, 308, 342, 353, 377, 393, 416, 441, 471, 540, 637, 672, 694, 712, 715, 740, 742, 774, 789, 817, 834, 844, 851, 863, 869, 895, 936, 953, 964, 978, 989, 1019, 1042, 1087, 1104, 1105, 1126, 1132, 1145, 1167, 1187, 1209, 1211, 1219, 1258, 1266, 1284, 1289, 1291, 1294, 1326, 1342, 1347, 1357, 1371, 1376, 1390, 1411, 1424, 1427, 1458, 1460, 1464, 1467, 1471, 1472, 1491, 1492, 1500, 1511, 1517, 1524, 1656, 2972, 2999, 3006, 3019, 3024, 3026, 3026, 3029, 3034, 3037, 3049, 3058, 3066, 3083, 3092, 3106, 3107, 3108, 3110, 3111, 3111, 3112, 3116, 3118, 3495, 3582
Zero-point energy: 9.960 eV
Entropy at 298.15 K (vibrations below 60 cm^-1 counted as 60): 638.4 J/(mol K)
Rotational constants (GHz): 0.575, 0.205, 0.173

CC(C)[C@H]1SC[C@H]2CCCC[C@]2(C#CCN)[C@@H]1Br, C15H24BrNS:

42
C15H24BrNS
C -0.124 1.030 -0.050
H 1.033 4.733 -1.336
C -1.916 -0.874 0.103
H -2.518 -0.286 0.792
H 2.245 -0.714 0.013
C 0.138 1.358 -1.515
H 0.749 1.317 0.530
H -0.860 3.206 -1.682
H 1.445 2.756 -3.630
H -2.249 -0.632 -0.911
C -0.434 -0.474 0.232
H -0.160 -1.228 -1.749
C -1.245 -3.255 -0.486
H -0.619 0.875 -2.137
H -1.586 -3.188 -1.523
H 2.360 -1.592 -1.517
H -3.169 -2.611 0.251
H 0.909 3.614 0.013
H 0.632 -3.011 0.569
Br -1.529 2.171 0.735
H 2.151 3.373 -1.221
H 0.281 4.077 -3.652
C -2.116 -2.361 0.390
S 1.783 0.655 -1.940
C 0.220 -2.834 -0.427
C 0.847 -1.073 4.130
C 0.343 -1.357 -0.785
C 1.767 -0.872 -0.954
H 1.912 -0.858 4.210
C 1.122 3.685 -1.052
H -0.855 -0.426 5.038
H -1.354 -4.297 -0.183
H -1.881 -2.545 1.440
C 0.029 -0.739 1.602
H -0.253 2.426 -3.977
C 0.153 2.850 -1.883
H 0.717 -2.113 4.430
C 0.422 3.034 -3.373
C 0.423 -0.913 2.731
H 0.810 -3.420 -1.134
N 0.136 -0.229 5.088
H 0.240 0.741 4.821

Vibrational wavenumbers, cm⁻¹: 9, 31, 44, 66, 87, 107, 124, 149, 155, 168, 193, 203, 217, 233, 244, 249, 256, 293, 302, 314, 332, 353, 390, 412, 435, 445, 460, 516, 536, 550, 589, 610, 677, 705, 742, 770, 808, 843, 851, 870, 889, 893, 912, 936, 939, 954, 971, 980, 987, 1057, 1064, 1072, 1096, 1104, 1106, 1112, 1119, 1129, 1161, 1163, 1181, 1194, 1200, 1202, 1219, 1241, 1256, 1277, 1284, 1301, 1322, 1349, 1351, 1365, 1369, 1372, 1373, 1380, 1393, 1394, 1396, 1406, 1411, 1427, 1487, 1489, 1491, 1491, 1492, 1496, 1500, 1506, 1512, 1517, 1671, 2292, 3016, 3020, 3026, 3032, 3035, 3038, 3039, 3042, 3050, 3054, 3059, 3076, 3082, 3088, 3099, 3106, 3108, 3111, 3114, 3116, 3122, 3125, 3502, 3583
Zero-point energy: 9.995 eV
Entropy at 298.15 K (vibrations below 60 cm^-1 counted as 60): 603.5 J/(mol K)
Rotational constants (GHz): 0.355, 0.248, 0.198

CC(C)[C@H]1SCC[C@@]1(CCCc1ccccc1)[Si](C)(C)CN, C19H33NSSi:

55
C19H33NSSi
C -3.804 0.551 1.684
H 4.706 -1.012 -2.694
C -5.686 0.433 0.184
C -5.348 -0.882 -0.120
H -0.256 1.946 -0.863
H 1.222 1.650 1.994
C 1.791 3.742 -0.680
N 3.887 -1.330 -2.191
H -5.167 2.170 1.333
H -3.985 -2.497 0.238
H -0.203 0.386 1.515
C -4.241 -1.472 0.477
H 2.758 -3.363 -0.031
C 1.661 2.361 -0.036
H -3.203 1.113 2.388
H -2.480 -2.412 2.324
H 2.924 0.224 1.985
H 1.758 -3.013 -1.440
C 2.511 -0.764 1.781
H 2.216 3.691 -1.680
H 0.261 -0.266 -3.915
H -6.547 0.894 -0.279
C 3.677 -0.504 -0.990
H 1.688 -0.842 -3.025
C 1.169 2.556 1.398
H 0.136 2.911 1.405
C -3.452 -0.764 1.385
H -1.414 0.487 0.262
C -0.556 -0.102 0.607
C -0.094 -0.617 -1.797
Si 2.107 -0.989 -0.037
H -1.917 -0.840 2.866
H -1.094 -0.189 -1.932
H 2.655 1.907 -0.008
C 0.733 1.471 -0.880
H 3.267 -1.498 2.068
C -2.230 -1.405 1.985
H -1.383 -2.043 0.113
H 3.599 0.531 -1.318
C 0.512 -0.025 -0.508
H 1.647 -0.908 2.431
C 0.792 -0.224 -2.966
H 1.011 -3.246 0.141
S 1.285 1.492 -2.638
C -1.060 -1.487 0.996
H 2.430 4.382 -0.073
H -0.206 -1.701 -1.746
C 1.872 -2.821 -0.373
H -0.259 -2.066 1.461
H 1.782 3.310 1.893
H 4.516 -0.552 -0.281
H 0.810 4.217 -0.751
C -4.911 1.148 1.089
H -5.949 -1.448 -0.818
H 4.064 -2.291 -1.932

Vibrational wavenumbers, cm⁻¹: 12, 24, 36, 63, 67, 72, 75, 101, 108, 134, 159, 165, 173, 182, 185, 201, 204, 212, 220, 240, 246, 248, 269, 285, 293, 313, 325, 335, 352, 363, 367, 386, 411, 418, 464, 498, 534, 556, 576, 627, 629, 645, 674, 692, 711, 719, 737, 747, 762, 767, 777, 782, 811, 838, 847, 854, 858, 874, 892, 904, 920, 928, 932, 969, 976, 986, 1000, 1004, 1010, 1019, 1031, 1050, 1055, 1067, 1071, 1092, 1106, 1114, 1120, 1136, 1150, 1167, 1173, 1197, 1198, 1212, 1219, 1228, 1236, 1263, 1276, 1284, 1290, 1310, 1314, 1324, 1337, 1339, 1344, 1355, 1359, 1367, 1374, 1387, 1401, 1404, 1422, 1463, 1465, 1469, 1474, 1481, 1486, 1488, 1492, 1494, 1496, 1503, 1505, 1512, 1517, 1529, 1533, 1632, 1654, 1659, 2952, 2978, 3006, 3008, 3024, 3026, 3028, 3031, 3032, 3036, 3041, 3055, 3075, 3080, 3087, 3096, 3098, 3100, 3102, 3104, 3104, 3115, 3119, 3124, 3130, 3149, 3164, 3168, 3186, 3195, 3208, 3499, 3584
Zero-point energy: 13.210 eV
Entropy at 298.15 K (vibrations below 60 cm^-1 counted as 60): 708.0 J/(mol K)
Rotational constants (GHz): 0.358, 0.148, 0.136

CC(C)[C@H]1SCO[C@@H]1S(C)(=O)=O, C7H14O3S2:

26
C7H14O3S2
C -0.959 -3.281 -0.169
H 2.105 2.608 0.502
C 0.626 1.603 -0.711
H -0.235 1.887 -1.323
S -1.060 1.631 1.491
H -3.122 0.445 1.833
S 0.106 -2.022 0.459
H 1.228 -0.059 -2.006
C 1.266 2.866 -0.148
H 0.942 0.375 1.029
H -1.715 -0.490 2.442
C -0.712 -0.499 -0.079
O 1.369 -2.104 -0.217
H -0.753 -0.540 -1.167
C 0.101 0.717 0.422
C -2.090 0.161 1.655
O 0.056 -2.065 1.893
H -1.957 -3.127 0.228
H 1.648 3.489 -0.956
H 0.558 3.461 0.428
H 2.503 0.560 -0.976
H 1.978 1.491 -2.384
C 1.637 0.851 -1.571
H -0.541 -4.221 0.183
H -0.949 -3.244 -1.255
O -2.031 -0.494 0.397

Vibrational wavenumbers, cm⁻¹: 49, 60, 73, 140, 165, 180, 195, 224, 238, 249, 259, 302, 325, 345, 371, 407, 437, 490, 530, 535, 670, 731, 772, 799, 805, 873, 935, 958, 966, 972, 980, 982, 990, 1036, 1111, 1140, 1153, 1185, 1201, 1224, 1241, 1250, 1326, 1334, 1345, 1351, 1353, 1372, 1394, 1412, 1432, 1458, 1466, 1486, 1500, 1505, 1510, 1517, 3024, 3031, 3041, 3055, 3066, 3080, 3088, 3106, 3116, 3118, 3124, 3159, 3170, 3186
Zero-point energy: 5.807 eV
Entropy at 298.15 K (vibrations below 60 cm^-1 counted as 60): 479.8 J/(mol K)
Rotational constants (GHz): 1.037, 0.633, 0.462

CC(C)[C@H]1c2cc[nH]c2O[C@@H]1C(=O)C[C@H](S)C(C)(C)c1nn[nH]n1, C16H23N5O2S:

47
C16H23N5O2S
H 3.661 0.794 3.435
H 1.695 -2.989 -0.820
C -0.101 0.617 -1.769
C 0.271 -1.489 -1.248
C 3.202 1.424 2.675
H 1.614 1.118 4.896
C 1.258 -0.110 2.531
N 2.072 -1.187 2.634
H 3.507 2.455 2.843
S 1.401 3.909 1.776
O -0.753 2.520 -0.555
H -2.347 0.910 -3.340
N 1.350 -2.229 2.291
N 0.154 -1.760 2.015
H -0.487 -0.552 -4.208
C -1.076 -1.414 -1.129
H -2.507 -3.044 -0.493
H 3.581 1.104 1.705
H -2.106 0.503 -0.954
C 1.299 1.588 0.231
H 1.489 2.790 4.329
C 1.680 1.318 2.747
O 0.934 -0.408 -1.720
C -3.652 -0.691 -2.791
H -0.085 2.063 1.798
H 0.447 4.298 0.924
H -0.558 -2.335 1.578
H -1.429 -1.973 -3.762
C -1.504 -2.701 -0.682
H 0.102 1.704 4.187
H -0.246 -4.497 -0.239
C -1.505 -0.073 -1.657
H -4.214 -0.686 -3.724
H 1.659 0.563 0.264
C -1.500 -0.925 -4.055
C 0.088 1.655 -0.664
H -3.598 -1.724 -2.442
C -0.368 -3.475 -0.551
C 0.988 2.136 1.631
N 0.736 -2.715 -0.920
N 0.035 -0.451 2.135
C 1.189 1.764 4.128
C -2.253 -0.126 -2.998
H 2.089 2.174 -0.247
H 0.016 1.134 -2.721
H -4.209 -0.111 -2.055
H -2.022 -0.875 -5.010

Vibrational wavenumbers, cm⁻¹: 19, 24, 41, 45, 62, 76, 82, 110, 124, 145, 153, 169, 183, 193, 229, 239, 247, 253, 254, 265, 268, 288, 296, 314, 330, 338, 355, 398, 406, 420, 450, 465, 491, 506, 531, 590, 604, 622, 647, 660, 665, 697, 712, 739, 747, 753, 796, 804, 836, 848, 853, 885, 922, 930, 936, 940, 964, 972, 991, 997, 999, 1028, 1038, 1043, 1060, 1062, 1078, 1085, 1112, 1143, 1149, 1156, 1163, 1172, 1185, 1194, 1208, 1212, 1232, 1244, 1267, 1269, 1280, 1301, 1321, 1331, 1344, 1354, 1358, 1365, 1390, 1398, 1407, 1409, 1424, 1428, 1440, 1461, 1478, 1488, 1492, 1494, 1500, 1501, 1507, 1512, 1514, 1516, 1532, 1571, 1649, 1760, 2707, 3019, 3030, 3032, 3039, 3045, 3047, 3073, 3085, 3097, 3104, 3106, 3111, 3113, 3118, 3122, 3124, 3131, 3136, 3246, 3277, 3519, 3679
Zero-point energy: 10.505 eV
Entropy at 298.15 K (vibrations below 60 cm^-1 counted as 60): 672.3 J/(mol K)
Rotational constants (GHz): 0.364, 0.182, 0.139